# Electron affinities of radicals, calculated (isolated molecules, 298.15 K, from a machine-learned potential, ±0.019 eV)

radical	anion	electron affinity (eV)
O=C([CH]Cl)OCBr	O=C([CH-]Cl)OCBr	2.408